**Computed isomers (gas phase, 298.15 K, ±0.02 eV)**

**C8H11N7O3S**

isomer: ΔH relative to the lowest isomer listed (eV)
O=CN1C[C@@H](NC(=O)Nc2nncs2)CN1/C=N/O: 0.019
O=CN1C[C@@H](NC(=O)Nc2nncs2)CN1/C=N\O: 0.000

**C10H10O3**

COc1ccc(/C=C/C(=O)O)cc1: 0.329
O=CCCC(=O)Oc1ccccc1: 0.185
COC(=O)c1ccccc1C(C)=O: 0.000

**C11H23BBrN3O4S**

N[C@@H]1CCOC[C@@]2(Br)S[C@@H](NCCOB(O)O)CC[C@H]2N1: 0.156
N[C@@H]1CCOC[C@@]2(Br)S[C@H](NCCOB(O)O)CC[C@@H]2N1: 0.039
N[C@@H]1CCOC[C@@]2(Br)S[C@@H](NCCOB(O)O)CC[C@@H]2N1: 0.011
N[C@@H]1CCOC[C@]2(Br)S[C@@H](NCCOB(O)O)CC[C@@H]2N1: 0.000

**C8H8F2O2**

CC#CC(=O)/C=C/[C@@H](O)C(F)F: 2.313
C#C[C@@H](C=C)OC(=O)CC(F)F: 2.210
C#CCCOC(=O)/C=C/C(F)F: 2.100
C#CCC(=O)CCC(=O)C(F)F: 2.007
CC#CC(=O)CCC(=O)C(F)F: 1.924
CC#C/C(O)=C/C(=O)CC(F)F: 1.597
CC#C[C@@H]1C(=O)OC[C@H]1C(F)F: 1.315
O/C(=C\C(F)F)Cc1ccco1: 1.030
O=C[C@@H](Cc1ccco1)C(F)F: 0.858
O=C(O)/C=C/C=C/C=C/C(F)F: 0.688
O=C(O)[C@H]1C=C[C@@H](C(F)F)C=C1: 0.182
OC(O)(CF)c1ccc(F)cc1: 0.000

**C5H9N3O2S2**

CN(C)c1cnsc1S(N)(=O)=O: 0.877
CC(C)c1nsnc1S(N)(=O)=O: 0.000

**C8H8N2**

C=Cc1cc(C#CC)n[nH]1: 2.938
C#Cc1ccncc1NC: 2.357
C#Cc1ncccc1CN: 2.356
C#Cc1cncc(CN)c1: 2.351
N#Cc1ccc(C2CC2)[nH]1: 1.603
N#CCc1cccc(N)c1: 0.479
Nc1cc2ccccc2[nH]1: 0.169
Cc1ccc2nc[nH]c2c1: 0.000

**C18H34BNO4**

OCN1CC[C@@H]2CCCC[C@@]2(CO[C@H]2CCC[C@H](B(O)O)CC2)C1: 0.148
OCN1CC[C@@H]2CCCC[C@]2(CO[C@@H]2CCC[C@H](B(O)O)CC2)C1: 0.105
OCN1CC[C@@H]2CCCC[C@]2(CO[C@@H]2CCC[C@@H](B(O)O)CC2)C1: 0.006
OCN1CC[C@@H]2CCCC[C@@]2(CO[C@H]2CCC[C@@H](B(O)O)CC2)C1: 0.000

**C5HF6NO**

FC(F)(F)c1cc(C(F)(F)F)on1: 1.078
FC(F)(F)c1coc(C(F)(F)F)n1: 0.000